Calculated positions (Å) and forces (eV/Å, ±0.009), a distorted molecule. Atoms in the order of the SMILES, hydrogens last

C=C(C)c1cccc(/C=C/OC(F)(F)F)c1

Energy above the relaxed shape: 2.666 eV

{"atoms": ["C", "C", "C", "C", "C", "C", "C", "C", "C", "C", "O", "C", "F", "F", "F", "C", "H", "H", "H", "H", "H", "H", "H", "H", "H", "H", "H"],
 "positions": [[1.897, -0.945, -3.34], [1.764, -0.583, -1.995], [2.653, 0.457, -1.294], [0.677, -1.101, -1.184], [0.093, -2.355, -1.39], [-0.888, -2.786, -0.61], [-1.445, -2.05, 0.46], [-0.897, -0.801, 0.684], [-1.485, -0.022, 1.783], [-1.288, 1.39, 1.943], [-1.734, 2.04, 3.028], [-1.875, 3.337, 2.891], [-2.695, 3.703, 1.807], [-2.387, 3.841, 4.118], [-0.647, 4.071, 2.731], [0.156, -0.301, -0.082], [2.709, -0.595, -3.936], [1.156, -1.535, -3.797], [3.192, -0.038, -0.444], [2.343, 1.288, -1.181], [3.589, 0.511, -2.01], [0.482, -2.955, -2.164], [-1.292, -3.754, -0.813], [-2.298, -2.363, 1.028], [-1.948, -0.498, 2.572], [-0.725, 1.981, 1.201], [0.665, 0.616, 0.142]],
 "forces": [[0.135, 1.213, 3.344], [0.35, 0.472, -1.96], [7.575, -12.624, -3.777], [-1.296, 1.239, 1.926], [1.883, 1.827, -0.837], [-2.857, -1.221, 2.146], [1.07, 0.012, -1.556], [-0.395, 1.04, 0.972], [1.914, 5.424, -0.517], [0.669, -4.783, -2.86], [-0.451, 0.649, 1.09], [-0.107, 3.947, 1.201], [1.745, -0.659, 2.526], [0.771, -1.207, -3.269], [-2.659, -1.927, -0.085], [0.934, -2.013, -1.945], [0.362, 0.284, -0.214], [-0.613, -0.751, -0.416], [-1.117, 0.804, -0.127], [-4.347, 10.524, 1.86], [-1.708, 0.417, 1.043], [0.308, -0.711, -0.722], [-0.259, -0.51, -0.028], [-0.113, -0.379, 0.145], [-1.162, -1.082, 1.354], [-0.494, -0.282, 0.513], [-0.139, 0.298, 0.193]]}